# Calculated binding of pairs of molecules (isolated molecules, best geometry found, against the relaxed molecules far apart, machine-learned potential, ±0.1 kcal/mol)

| pair | energy gained on contact (kcal/mol) | closest contact |
| --- | --- | --- |
| FCCCCBr with chloromethane, CCl | 3.5 | F···H 2.41 Å |
| O=CC[C@@H](O)S with chloroform, ClC(Cl)Cl | 4.7 | O···H 2.20 Å |
| C=CCC(=O)F with acetonitrile, CC#N | 5.8 | O···H 2.56 Å |
| O=C=CCCCl with hydrogen chloride, Cl | 3.8 | Cl···H 2.41 Å |
| C=CCSC=C with dimethyl sulfide, CSC | 3.5 | H···H 2.60 Å |
| C=C(C)CCO with fluoroform, FC(F)F | 2.8 | H···H 2.51 Å |

19
FCCCCBr and CCl, energy gained on contact 3.5 kcal/mol
F -0.77 1.97 -0.10
C -1.47 0.98 0.58
C -1.85 -0.12 -0.38
C -0.65 -0.80 -1.04
C 0.10 -1.68 -0.06
Br 1.65 -2.50 -0.92
H -0.82 0.62 1.38
H -2.35 1.44 1.02
H -2.48 0.32 -1.16
H -2.46 -0.85 0.15
H -0.99 -1.41 -1.88
H 0.02 -0.05 -1.45
H -0.51 -2.51 0.29
H 0.50 -1.14 0.78
C 2.45 1.19 0.41
Cl 2.05 0.73 2.08
H 3.37 1.77 0.43
H 2.59 0.28 -0.17
H 1.63 1.77 0.01

17
O=CC[C@@H](O)S and ClC(Cl)Cl, energy gained on contact 4.7 kcal/mol
O 0.43 1.70 0.22
C 0.96 1.24 1.21
C 1.24 -0.22 1.43
C 0.68 -1.14 0.37
O 1.30 -2.39 0.57
S -1.13 -1.26 0.39
H 1.29 1.91 2.02
H 0.88 -0.50 2.42
H 2.33 -0.33 1.46
H 0.90 -0.74 -0.63
H 0.89 -3.02 -0.02
H -1.21 -1.66 1.66
Cl -3.35 0.77 -2.06
C -1.68 1.29 -2.11
Cl -1.54 2.89 -2.83
Cl -0.69 0.13 -2.99
H -1.29 1.35 -1.10

17
C=CCC(=O)F and CC#N, energy gained on contact 5.8 kcal/mol
C 2.85 0.80 -1.20
C 1.77 0.41 -0.52
C 1.03 -0.86 -0.81
C -0.42 -0.62 -1.11
O -1.03 0.39 -1.12
F -1.04 -1.79 -1.39
H 3.24 0.21 -2.03
H 3.37 1.71 -0.95
H 1.40 1.01 0.30
H 1.46 -1.40 -1.66
H 1.05 -1.53 0.05
C -2.71 0.51 1.66
C -1.45 -0.18 1.92
N -0.45 -0.73 2.10
H -2.59 1.13 0.77
H -3.50 -0.21 1.49
H -2.97 1.14 2.51